**Conformers, calculated (gas phase, atoms numbered as in the SMILES, hydrogens last, ±0.1 kcal/mol)**

OB(O)[C@H]1CNCC[C@H]1F

| conformer | shape | energy above the lowest (kcal/mol) |
| --- | --- | --- |
| 1 | H11-O1-B2-O3 -178°; O1-B2-O3-H12 -2°; O1-B2-C4-C5 -161°; B2 on C4 axial; F10 on C9 equatorial | 0.00 |
| 2 | H11-O1-B2-O3 176°; O1-B2-O3-H12 -174°; O1-B2-C4-C5 -25°; B2 on C4 axial; F10 on C9 equatorial; hydrogen bond O1-H···N6 1.94 Å | 0.12 |
| 3 | H11-O1-B2-O3 -3°; O1-B2-O3-H12 177°; O1-B2-C4-C5 173°; B2 on C4 equatorial; F10 on C9 axial | 3.19 |
| 4 | H11-O1-B2-O3 -2°; O1-B2-O3-H12 1°; O1-B2-C4-C5 -175°; B2 on C4 equatorial; F10 on C9 axial | 5.71 |
| 5 | H11-O1-B2-O3 -2°; O1-B2-O3-H12 2°; O1-B2-C4-C5 123°; B2 on C4 axial; F10 on C9 equatorial | 6.22 |

OB(O)[C@H]1CNCC[C@@H]1F

| conformer | shape | energy above the lowest (kcal/mol) |
| --- | --- | --- |
| 1 | H11-O1-B2-O3 177°; O1-B2-O3-H12 178°; O1-B2-C4-C5 -29°; B2 on C4 axial; F10 on C9 axial; hydrogen bond O1-H···N6 1.91 Å | 0.00 |
| 2 | H11-O1-B2-O3 -1°; O1-B2-O3-H12 179°; O1-B2-C4-C5 23°; B2 on C4 equatorial; F10 on C9 equatorial | 0.16 |
| 3 | H11-O1-B2-O3 3°; O1-B2-O3-H12 -1°; O1-B2-C4-C5 49°; B2 on C4 axial; F10 on C9 axial | 4.55 |
| 4 | H11-O1-B2-O3 0°; O1-B2-O3-H12 0°; O1-B2-C4-C5 -60°; B2 on C4 axial; F10 on C9 axial | 7.25 |